# Acidities, calculated (gas phase, 298.15 K, ±0.4 kcal/mol)

## NCC=CC(=O)O

ion formed: atom, deprotonation enthalpy (kcal/mol)
NCC=CC(=O)[O-]: O, 341.6

## CS(=O)(=O)C1C=N1

[CH2-]S(=O)(=O)C1C=N1: C, 363.8
CS(=O)(=O)[C-]1C=N1: C, 368.1

## CC=C(O)CCOC

CC=C([O-])CCOC: O, 357.0

## CC(C#N)C(C)(C)C

C[C-](C#N)C(C)(C)C: C, 375.6

## CC1=CC1C=O

CC1=C[C-]1C=O: C, 389.6

## O=C(O)CN=CCCO

O=C([O-])CN=CCCO: O, 334.1
O=C(O)[CH-]N=CCCO: C, 349.3
O=C(O)CN=CCC[O-]: O, 360.0